Deprotonation enthalpies of CSCCCCCC=O, computed (gas phase, 298.15 K, machine-learned potential, ±0.5 kcal/mol):

| ion formed | atom | deprotonation enthalpy (kcal/mol) |
| --- | --- | --- |
| CSCCCC[CH-]C=O | C | 361.1 |